**Bond lengths and angles (computed, isolated molecules, atoms numbered as in the SMILES, hydrogens last)**

**CC(C)(C)[C@@H]1CO[C@H](C(N)=O)C1**

bond,length (Å)
C1-C2,1.528
C2-C3,1.529
C2-C4,1.529
C2-C5,1.537
C5-C6,1.524
C6-O7,1.431
O7-C8,1.430
C8-C9,1.518
C9-N10,1.351
C9=O11,1.217
C8-C12,1.528
C12-C5,1.528

angle,value (degrees)
C1-C2-C3,108.8
C1-C2-C4,108.9
C1-C2-C5,108.7
C3-C2-C4,108.9
C3-C2-C5,113.0
C4-C2-C5,108.6
C2-C5-C6,116.5
C2-C5-C12,117.0
C6-C5-C12,100.7
C5-C6-O7,105.6
C6-O7-C8,109.6
O7-C8-C9,111.9
O7-C8-C12,106.5
C9-C8-C12,111.8

**CC(C)(C)[C@@H]1CO[C@@H](Cc2ccccc2)C1**

bond,length (Å)
C1-C2,1.529
C2-C3,1.529
C2-C4,1.529
C2-C5,1.537
C5-C6,1.524
C6-O7,1.422
O7-C8,1.431
C8-C9,1.531
C9-C10,1.502
C10:C11,1.397
C11:C12,1.390
C12:C13,1.392
C13:C14,1.390
C14:C15,1.392
C8-C16,1.533
C16-C5,1.530
C15:C10,1.395

angle,value (degrees)
C1-C2-C3,108.9
C1-C2-C4,108.8
C1-C2-C5,108.5
C3-C2-C4,108.9
C3-C2-C5,113.3
C4-C2-C5,108.5
C2-C5-C6,116.7
C2-C5-C16,117.0
C6-C5-C16,100.7
C5-C6-O7,105.6
C6-O7-C8,109.9
O7-C8-C9,108.6
O7-C8-C16,106.3
C9-C8-C16,114.9

**CC(C)(C)[C@@H]1CO[C@@H](Cl)C1**

bond,length (Å)
C1-C2,1.529
C2-C3,1.528
C2-C4,1.528
C2-C5,1.540
C5-C6,1.542
C6-O7,1.437
O7-C8,1.374
C8-Cl9,1.832
C8-C10,1.513
C10-C5,1.536

angle,value (degrees)
C1-C2-C3,108.8
C1-C2-C4,109.1
C1-C2-C5,108.5
C3-C2-C4,109.0
C3-C2-C5,108.8
C4-C2-C5,112.7
C2-C5-C6,115.1
C2-C5-C10,115.6
C6-C5-C10,102.9
C5-C6-O7,106.9
C6-O7-C8,107.9
O7-C8-Cl9,111.0
O7-C8-C10,105.9
Cl9-C8-C10,109.3

**CC(C)(C)[C@@H]1CO[C@@H](F)C1**

bond,length (Å)
C1-C2,1.528
C2-C3,1.529
C2-C4,1.528
C2-C5,1.538
C5-C6,1.534
C6-O7,1.439
O7-C8,1.376
C8-F9,1.395
C8-C10,1.510
C10-C5,1.531

angle,value (degrees)
C1-C2-C3,109.0
C1-C2-C4,108.7
C1-C2-C5,108.6
C3-C2-C4,109.0
C3-C2-C5,108.5
C4-C2-C5,112.9
C2-C5-C6,115.5
C2-C5-C10,116.8
C6-C5-C10,101.9
C5-C6-O7,106.8
C6-O7-C8,109.6
O7-C8-F9,109.7
O7-C8-C10,106.6
F9-C8-C10,108.5